Geometry, calculated (isolated molecules, Å, at the energy minimum)

15
C6H5N3O
O 3.20 0.58 0.12
N -0.80 0.95 -1.18
C 0.87 0.20 -0.02
C 0.55 1.08 -1.02
C -3.77 -0.67 -0.15
C -1.24 0.01 -0.29
H 1.41 -1.40 1.81
N -0.24 -0.46 0.43
C -2.60 -0.37 -0.20
H 1.15 1.76 -1.60
C 2.23 -0.03 0.53
H -4.79 -0.95 -0.09
N 2.26 -0.95 1.52
H 3.14 -1.16 1.95
H -1.38 1.44 -1.83
SMILES: C#Cc1nc(C(N)=O)c[nH]1

14
C6H6N2
N -0.47 -0.53 0.58
N -0.03 0.92 -1.04
C -3.54 0.63 -0.86
H 2.86 -0.88 1.11
H 1.69 -2.20 1.23
C 1.82 -1.13 1.35
H 1.64 -0.88 2.39
C -1.00 0.26 -0.34
C -2.38 0.45 -0.61
H -0.19 1.57 -1.78
H -4.57 0.78 -1.07
C 1.18 0.51 -0.53
C 0.89 -0.38 0.47
H 2.11 0.88 -0.91
SMILES: C#Cc1nc(C)c[nH]1

15
C7H6N2
C 0.65 1.40 -0.30
C -1.84 1.26 0.17
H 0.83 2.44 -0.47
H 2.61 0.61 -0.55
H 3.06 -3.85 -0.05
H -1.94 2.33 0.05
C -2.92 0.51 0.45
C -0.51 0.71 -0.00
C 1.82 -1.95 -0.07
H -3.89 0.97 0.57
N -0.23 -0.63 0.13
H -2.83 -0.56 0.57
N 1.64 0.46 -0.35
C 2.49 -2.95 -0.06
C 1.06 -0.75 -0.09
SMILES: C#Cc1nc(C=C)c[nH]1